# Enthalpies of homolysis of CC(C)OC(=O)CS(C)(=O)=O (computed, gas phase, 298.15 K, ±0.5 kcal/mol)

bond: radicals formed; enthalpy of homolysis (kcal/mol)
- C-S: [CH2]C(=O)OC(C)C + C[S](=O)=O; 66.5
- C-S: CC(C)OC(=O)C[S](=O)=O + methyl radical, [CH3]; 73.9
- C-C: methyl radical, [CH3] + C[CH]OC(=O)CS(C)(=O)=O; 90.6
- C-C: CC(C)O[C]=O + [CH2]S(C)(=O)=O; 93.9
- C-O: isopropyl radical, C[CH]C + CS(=O)(=O)CC([O])=O; 94.7
- C-H: C[C](C)OC(=O)CS(C)(=O)=O + hydrogen atom, [H]; 99.6
- C-H: CC(C)OC(=O)[CH]S(C)(=O)=O + hydrogen atom, [H]; 100.4
- C-H: [CH2]C(C)OC(=O)CS(C)(=O)=O + hydrogen atom, [H]; 103.5
- C-O: CC(C)[O] + CS(=O)(=O)C[C]=O; 104.0
- C-H: [CH2]S(=O)(=O)CC(=O)OC(C)C + hydrogen atom, [H]; 104.6